Tautomers, calculated (isolated molecules, 298.15 K, machine-learned potential, ±0.02 eV):

tautomer A: tautomer B; ΔH (A to B) (eV); ΔG (A to B) (eV)
CCc1cc(C(C)=O)nc(S)n1: C=C(O)C1=CC(=CC)NC(S)=N1; 1.167; 1.163
CCc1cc(C(C)=O)nc(S)n1: CCc1cc(C(C)=O)[nH]c(=S)n1; 0.301; 0.306
CCc1cc(C(C)=O)nc(S)n1: C=C(O)c1cc(CC)nc(=S)[nH]1; 0.784; 0.808
CCc1cc(C(C)C)nc(O)n1: CC=C1C=C(C(C)C)NC(O)=N1; 0.808; 0.786
CCc1cc(C(C)C)nc(O)n1: CC=C1C=C(C(C)C)N=C(O)N1; 0.739; 0.724
CCc1cc(C(C)C)nc(O)n1: CCC1=CC(=C(C)C)NC(O)=N1; 0.754; 0.708
CCc1cc(C(C)C)nc(S)n1: CCC1=CC(=C(C)C)NC(=S)N1; 0.312; 0.281
CCc1cc(C(C)C)nc(S)n1: CC=C1C=C(C(C)C)N=C(S)N1; 0.821; 0.797
CCc1cc(C(C)C)nc(S)n1: CCc1cc(C(C)C)nc(=S)[nH]1; 0.276; 0.281
CCc1cc(C)nc(CN)n1: CC=C1C=C(C)N=C(CN)N1; 0.646; 0.663
CCc1cc(C)nc(CN)n1: C=C1C=C(CC)NC(CN)=N1; 0.782; 0.819
CCc1cc(C)nc(CN)n1: C=C1C=C(CC)N=C(CN)N1; 0.686; 0.734
CCc1cc(C)nc(CN)n1: CC=C1C=C(C)NC(CN)=N1; 0.700; 0.721
CCc1cc(Cc2ccccc2)nc(SC)n1: CCC1=CC(=Cc2ccccc2)NC(SC)=N1; 0.602; 0.591
CCc1cc(Cc2ccccc2)nc(SC)n1: CC=C1C=C(Cc2ccccc2)N=C(SC)N1; 0.732; 0.690
CCc1cc(Cc2ccccc2)nc(SC)n1: CCC1=CC(=Cc2ccccc2)N=C(SC)N1; 0.649; 0.630
CCc1cc(Cc2ccccc2)nc(SC)n1: CC=C1C=C(Cc2ccccc2)NC(SC)=N1; 0.754; 0.733
CCc1cc(OC)nc(NC(C)=O)n1: CCc1cc(OC)nc(=NC(C)=O)[nH]1; 0.338; 0.335
CCc1cc(OC)nc(NC(C)=O)n1: C=C(O)N=C1NC(=CC)C=C(OC)N1; 2.005; 1.980
CCc1cc(OC)nc(NC(C)=O)n1: C=C(O)Nc1nc(CC)cc(OC)n1; 0.733; 0.753